Calculated reaction enthalpies from bond strengths (gas phase, 298.15 K, bond dissociation enthalpies in kJ/mol, ±3 kJ/mol)

CC(C)c1ccc2c(C3CC3)c[nH]c2c1 + CCl → CC(C)(C)c1ccc2c(C3CC3)c[nH]c2c1 + Cl: ΔH -35.8 kJ/mol
  broken: C-H in CC(C)c1ccc2c(C3CC3)c[nH]c2c1 362.2, C-Cl in CCl 349.7
  formed: C-C in CC(C)(C)c1ccc2c(C3CC3)c[nH]c2c1 316.6, H-Cl in Cl 431.1